**Conformers, computed (gas phase, atoms numbered as in the SMILES, hydrogens last, ±0.1 kcal/mol)**

O=C[C@H]1C[C@H]1/C=C/C(F)(F)F

conformer	shape	ΔE (kcal/mol)
1	O1-C2-C3-C4 -19°; C4-C5-C6-C7 -147°; C6-C7-C8-F9 0°	0.00
2	O1-C2-C3-C4 -9°; C4-C5-C6-C7 -1°; C6-C7-C8-F9 0°	1.84
3	O1-C2-C3-C4 146°; C4-C5-C6-C7 -27°; C6-C7-C8-F9 -120°	1.99
4	O1-C2-C3-C4 152°; C4-C5-C6-C7 111°; C6-C7-C8-F9 -121°	3.11

O=C[C@H]1C[C@H]1/C=C\C(F)(F)F

conformer	shape	ΔE (kcal/mol)
1	O1-C2-C3-C4 -18°; C4-C5-C6-C7 -150°; C6-C7-C8-F9 -178°	0.00
2	O1-C2-C3-C4 -19°; C4-C5-C6-C7 -149°; C6-C7-C8-F9 120°	0.70
3	O1-C2-C3-C4 150°; C4-C5-C6-C7 -158°; C6-C7-C8-F9 -128°	2.41
4	O1-C2-C3-C4 150°; C4-C5-C6-C7 -50°; C6-C7-C8-F9 86°	3.22

O=C[C@H]1C[C@@H]1/C=C/C(F)(F)F

conformer	shape	ΔE (kcal/mol)
1	O1-C2-C3-C4 -29°; C4-C5-C6-C7 150°; C6-C7-C8-F9 1°	0.00
2	O1-C2-C3-C4 -33°; C4-C5-C6-C7 17°; C6-C7-C8-F9 120°	1.22
3	O1-C2-C3-C4 -30°; C4-C5-C6-C7 -19°; C6-C7-C8-F9 -124°	1.61
4	O1-C2-C3-C4 147°; C4-C5-C6-C7 19°; C6-C7-C8-F9 -1°	1.93
5	O1-C2-C3-C4 147°; C4-C5-C6-C7 -88°; C6-C7-C8-F9 -119°	2.23

O=C[C@H]1C[C@@H]1/C=C\C(F)(F)F

conformer	shape	ΔE (kcal/mol)
1	O1-C2-C3-C4 -27°; C4-C5-C6-C7 150°; C6-C7-C8-F9 -8°	0.00
2	O1-C2-C3-C4 147°; C4-C5-C6-C7 148°; C6-C7-C8-F9 -6°	0.27
3	O1-C2-C3-C4 -37°; C4-C5-C6-C7 47°; C6-C7-C8-F9 33°	1.86
4	O1-C2-C3-C4 -33°; C4-C5-C6-C7 -10°; C6-C7-C8-F9 -174°	2.76

C[S@](=O)C[C@H](CO)OC(F)(F)F

conformer	shape	ΔE (kcal/mol)
1	C1-S2-C4-C5 -177°; S2-C4-C5-C6 -64°; C4-C5-C6-O7 77°; C5-C6-O7-H21 -80°; C4-C5-O8-C9 -108°; hydrogen bond O7-H···O3 1.85 Å	0.00
2	C1-S2-C4-C5 53°; S2-C4-C5-C6 52°; C4-C5-C6-O7 -68°; C5-C6-O7-H21 75°; C4-C5-O8-C9 -119°; hydrogen bond O7-H···O3 1.76 Å	0.03
3	C1-S2-C4-C5 -180°; S2-C4-C5-C6 -79°; C4-C5-C6-O7 176°; C5-C6-O7-H21 62°; C4-C5-O8-C9 -99°	2.54
4	C1-S2-C4-C5 -177°; S2-C4-C5-C6 -66°; C4-C5-C6-O7 82°; C5-C6-O7-H21 -82°; C4-C5-O8-C9 53°; hydrogen bond O7-H···O3 1.87 Å	2.74

C=CO[C@H](/C=C\F)CN

conformer	shape	ΔE (kcal/mol)
1	C1-C2-O3-C4 174°; C2-O3-C4-C5 -71°; O3-C4-C5-C6 122°; O3-C4-C8-N9 -60°; C4-C8-N9-H18 -63°	0.00
2	C1-C2-O3-C4 -178°; C2-O3-C4-C5 -68°; O3-C4-C5-C6 126°; O3-C4-C8-N9 61°; C4-C8-N9-H18 -53°	0.83
3	C1-C2-O3-C4 171°; C2-O3-C4-C5 -70°; O3-C4-C5-C6 132°; O3-C4-C8-N9 -176°; C4-C8-N9-H18 61°	0.86
4	C1-C2-O3-C4 0°; C2-O3-C4-C5 -71°; O3-C4-C5-C6 -25°; O3-C4-C8-N9 61°; C4-C8-N9-H18 -56°	1.18
5	C1-C2-O3-C4 -163°; C2-O3-C4-C5 -163°; O3-C4-C5-C6 153°; O3-C4-C8-N9 59°; C4-C8-N9-H18 63°	1.41